# Conformers of O/N=C/[C@H]1CCC[C@@H]2CCC[C@H]21 (calculated, isolated molecules, atoms numbered as in the SMILES, hydrogens last, from a machine-learned potential, ±0.1 kcal/mol)

conformer	shape	ΔE (kcal/mol)
1	H13-O1-N2-C3 180°; N2-C3-C4-C5 120°; C3 on C4 axial; C9 on C8 equatorial; C11 on C12 equatorial	0.00
2	H13-O1-N2-C3 -179°; N2-C3-C4-C5 0°; C3 on C4 axial; C9 on C8 equatorial; C11 on C12 equatorial	0.51
3	H13-O1-N2-C3 179°; N2-C3-C4-C5 -114°; C3 on C4 axial; C9 on C8 equatorial; C11 on C12 equatorial	1.27
4	H13-O1-N2-C3 -180°; N2-C3-C4-C5 117°	5.38